Calculated geometry (gas phase, Å, at the energy minimum)

22
C7H12ClNO
Cl -0.5849 3.3538 1.9096
H -1.6253 -2.7483 1.2619
O 2.0728 1.9636 -1.3619
H 0.5914 -1.6069 1.3901
H -2.1867 -0.9368 -0.9968
C 0.0498 -0.9337 -0.6276
C 0.7527 0.3779 -0.5324
H -1.3322 2.0168 0.1378
H 0.2404 0.6331 1.5260
H -1.2919 -3.2129 -0.4166
H 1.1123 -2.7711 0.1568
H 2.5726 2.0628 -2.1749
C -1.1329 -2.4477 0.3410
H 0.1895 -1.3290 -1.6328
C 0.6125 1.2323 0.6964
N 1.4499 0.7149 -1.5530
C 0.3536 -2.0375 0.4176
H -1.6741 -0.3507 0.5989
C -0.3505 2.3779 0.4313
C -1.4397 -1.0397 -0.2132
H 1.5826 1.6399 0.9750
H 0.0381 3.0413 -0.3330
SMILES: O/N=C(\CCCl)C1CCC1